Distorted molecules, computed positions (Å) and forces (eV/Å, ±0.009). Atoms in the order of the SMILES, hydrogens last

## C=C[C@@H](Cl)CCN(C)C

Energy above the relaxed shape: 3.63 eV

atom	x (Å)	y (Å)	z (Å)	Fx (eV/Å)	Fy (eV/Å)	Fz (eV/Å)
C1	0.24	-1.68	-2.42	-0.45	3.56	-0.51
C2	-0.42	-1.99	-1.29	0.42	-2.12	-1.84
C3	-1.36	-1.10	-0.58	0.38	0.14	-1.18
Cl4	-2.94	-1.87	-0.42	-1.07	-0.27	-0.84
C5	-0.96	-0.98	0.80	4.45	3.71	0.84
C6	0.52	-0.24	0.90	-11.81	6.39	9.55
N7	0.37	1.08	0.40	3.26	1.39	-2.04
C8	1.77	1.57	0.19	1.20	1.77	-0.03
C9	-0.40	2.06	1.13	-2.28	-0.61	-8.34
H10	0.90	-2.28	-3.08	-0.56	0.11	0.96
H11	0.11	-0.54	-2.71	0.48	-2.55	0.25
H12	-0.40	-3.04	-0.99	-0.01	0.31	0.40
H13	-1.39	-0.15	-1.14	-0.48	-0.35	0.52
H14	-0.75	-1.84	1.27	0.08	-3.43	1.20
H15	-1.63	-0.45	1.40	-1.04	0.90	0.71
H16	1.17	-0.66	0.48	9.22	-6.47	-6.25
H17	0.84	-0.08	2.08	-0.70	-1.07	-2.23
H18	2.50	0.84	-0.39	-1.97	1.56	0.73
H19	2.31	1.75	1.18	-0.60	-0.44	-0.58
H20	1.75	2.69	-0.23	0.02	-2.64	0.24
H21	-0.32	3.03	0.53	0.04	-1.17	0.80
H22	-0.11	2.25	2.02	1.47	0.77	6.30
H23	-1.42	1.72	0.88	-0.04	0.49	1.35

Bond to hydrogen, length, relaxed length, force on H away from its neighbour:
C1–H10 1.11 1.08 -0.96
C1–H11 1.18 1.09 -2.57
C2–H12 1.09 1.08 -0.19
C3–H13 1.10 1.08 -0.55
C5–H14 1.00 1.10 3.52
C5–H15 1.04 1.08 1.53
C6–H16 0.88 1.09 12.87
C6–H17 1.23 1.10 -2.45
C8–H18 1.18 1.09 -2.53
C8–H19 1.14 1.10 -0.86
C8–H20 1.20 1.10 -2.56
C9–H21 1.14 1.09 -1.41
C9–H22 0.96 1.11 6.47
C9–H23 1.10 1.08 -0.42

## CCSCc1ccc([N+](=O)[O-])cc1

Energy above the relaxed shape: 1.05 eV

atom	x (Å)	y (Å)	z (Å)	Fx (eV/Å)	Fy (eV/Å)	Fz (eV/Å)
C1	-1.93	1.50	2.28	0.00	0.00	0.01
C2	-0.83	0.47	2.45	-0.01	0.01	0.02
S3	-1.36	-1.23	2.15	-0.01	0.00	0.00
C4	-1.65	-1.18	0.36	-0.05	0.02	0.03
C5	-0.43	-0.81	-0.42	-0.05	-0.33	0.19
C6	0.67	-1.66	-0.46	-0.15	-3.57	1.98
C7	1.81	-1.32	-1.17	0.07	-0.32	0.15
C8	1.84	-0.09	-1.82	-0.09	0.05	0.01
N9	3.05	0.29	-2.56	0.05	-0.06	0.01
O10	3.05	1.38	-3.12	-0.01	0.03	-0.01
O11	3.97	-0.51	-2.59	-0.02	0.01	0.01
C12	0.77	0.79	-1.79	0.00	0.00	-0.01
C13	-0.37	0.42	-1.08	0.09	-0.02	-0.01
H14	-1.55	2.50	2.52	0.00	0.00	-0.01
H15	-2.30	1.53	1.26	0.00	0.00	0.00
H16	-2.77	1.28	2.94	0.00	0.00	-0.01
H17	-0.47	0.46	3.48	-0.01	0.00	-0.01
H18	0.02	0.68	1.81	0.01	0.00	0.00
H19	-2.48	-0.51	0.14	0.00	0.01	0.00
H20	-1.97	-2.20	0.12	0.02	-0.01	-0.02
H21	0.62	-2.89	0.23	0.15	4.18	-2.32
H22	2.67	-1.97	-1.22	0.01	0.01	-0.01
H23	0.84	1.73	-2.31	0.00	0.01	0.00
H24	-1.22	1.08	-1.05	-0.01	-0.01	0.01

Bond to hydrogen, length, relaxed length, force on H away from its neighbour:
C1–H14 1.10 1.10 0.00
C1–H15 1.09 1.09 0.00
C1–H16 1.09 1.09 -0.01
C2–H17 1.09 1.09 -0.01
C2–H18 1.08 1.08 0.01
C4–H19 1.09 1.09 0.01
C4–H20 1.10 1.10 0.01
C6–H21 1.41 1.09 -4.78
C7–H22 1.08 1.08 0.00
C12–H23 1.08 1.08 0.01
C13–H24 1.08 1.08 0.00

## CC(=O)N[C@@H](Nc1ccc([N+](=O)[O-])cc1)C(=O)O

Energy above the relaxed shape: 2.27 eV

atom	x (Å)	y (Å)	z (Å)	Fx (eV/Å)	Fy (eV/Å)	Fz (eV/Å)
C1	3.56	0.67	1.78	-1.19	3.71	1.57
C2	2.47	-0.31	1.84	-1.09	-1.02	1.77
O3	2.03	-0.80	2.91	0.82	0.97	-1.11
N4	1.93	-0.67	0.67	1.26	1.10	1.00
C5	0.74	-1.37	0.64	-4.33	-1.32	-0.68
N6	0.05	-1.25	-0.65	1.33	-1.09	0.59
C7	-0.86	-0.25	-0.93	0.16	-0.75	-0.27
C8	-1.64	-0.39	-2.11	-2.21	5.20	2.43
C9	-2.65	0.66	-2.39	6.43	-3.64	4.02
C10	-2.60	1.68	-1.53	-2.90	3.65	0.25
N11	-3.66	2.79	-1.80	0.66	-1.54	-0.83
O12	-3.72	3.73	-1.05	-0.12	0.09	-0.03
O13	-4.37	2.59	-2.80	0.34	0.61	0.94
C14	-1.85	1.83	-0.41	0.75	-0.56	0.73
C15	-0.96	0.85	-0.05	0.13	0.20	-0.93
C16	0.97	-2.88	0.78	0.59	-1.45	0.93
O17	0.67	-3.70	-0.06	0.62	1.13	1.58
O18	1.57	-3.16	1.99	-2.17	-7.91	-6.47
H19	3.26	1.64	2.42	0.42	-2.29	-1.28
H20	4.43	0.33	2.26	1.24	-0.67	0.44
H21	3.75	1.08	0.81	0.26	-0.19	-0.59
H22	2.27	-0.23	-0.13	0.18	0.36	-1.31
H23	0.01	-1.09	1.51	1.43	-0.14	-1.30
H24	0.01	-2.18	-1.11	-0.27	1.14	0.32
H25	-1.69	-1.19	-2.70	0.45	-2.94	-1.82
H26	-3.20	0.57	-3.18	-3.37	-0.22	-4.30
H27	-1.95	2.67	0.24	-0.31	0.83	0.17
H28	-0.29	1.07	0.80	-0.34	-0.63	-0.39
H29	1.70	-2.44	2.43	1.24	7.36	4.57

Bond to hydrogen, length, relaxed length, force on H away from its neighbour:
C1–H19 1.20 1.09 -2.64
C1–H20 1.05 1.09 1.45
C1–H21 1.07 1.08 0.51
N4–H22 0.97 1.01 1.30
C5–H23 1.17 1.09 -1.89
N6–H24 1.04 1.01 -1.15
C8–H25 1.00 1.07 3.42
C9–H26 0.97 1.08 5.45
C14–H27 1.07 1.08 0.79
C15–H28 1.10 1.08 -0.63
O18–H29 0.85 0.98 8.75

## O=C(CO)NCOc1ccccc1

Energy above the relaxed shape: 4.50 eV

atom	x (Å)	y (Å)	z (Å)	Fx (eV/Å)	Fy (eV/Å)	Fz (eV/Å)
O1	2.07	1.93	-0.10	-2.07	-3.32	2.97
C2	2.11	0.69	0.35	2.55	4.11	-3.30
C3	3.17	0.04	-0.46	2.62	-5.66	-0.48
O4	3.86	0.75	-1.45	-1.81	3.08	0.82
N5	1.59	-0.02	1.36	-2.33	5.49	-0.19
C6	0.37	0.48	2.08	-0.33	-0.93	-5.05
O7	-0.70	-0.43	1.84	-0.99	0.36	-1.09
C8	-1.48	-0.37	0.60	2.57	-1.55	3.08
C9	-2.42	-1.39	0.52	3.72	4.34	0.99
C10	-3.15	-1.38	-0.52	-0.95	2.34	-7.66
C11	-2.88	-0.55	-1.68	1.06	1.98	1.91
C12	-1.87	0.51	-1.46	-7.66	-2.30	-11.93
C13	-1.14	0.40	-0.47	7.62	4.97	7.43
H14	4.01	-0.46	0.27	-1.92	1.12	-1.35
H15	2.81	-0.87	-1.11	-0.11	1.06	1.81
H16	3.31	1.62	-1.41	1.41	-1.55	-0.23
H17	1.87	-0.91	1.40	0.86	-3.66	0.41
H18	0.53	0.48	3.07	0.43	0.15	3.22
H19	0.17	1.46	1.62	0.18	-0.20	0.58
H20	-2.54	-1.97	1.29	-0.74	-3.24	4.16
H21	-3.87	-2.03	-0.75	-2.91	-2.95	-0.10
H22	-3.40	-0.59	-2.65	0.00	-0.24	0.90
H23	-1.69	1.11	-2.45	0.02	-0.66	2.35
H24	-0.38	1.35	-0.45	-1.21	-2.73	0.72

Bond to hydrogen, length, relaxed length, force on H away from its neighbour:
C3–H14 1.22 1.10 -2.59
C3–H15 1.17 1.09 -1.79
O4–H16 1.03 0.97 -2.07
N5–H17 0.93 1.01 3.76
C6–H18 1.00 1.09 3.25
C6–H19 1.10 1.09 -0.45
C9–H20 0.97 1.09 5.32
C10–H21 1.00 1.08 4.05
C11–H22 1.10 1.08 -0.78
C12–H23 1.17 1.08 -2.32
C13–H24 1.22 1.08 -2.88

## C[C@@H](O)[C@H](O)Cc1ccccc1

Energy above the relaxed shape: 0.63 eV

atom	x (Å)	y (Å)	z (Å)	Fx (eV/Å)	Fy (eV/Å)	Fz (eV/Å)
C1	1.44	1.78	2.54	2.14	2.58	-1.06
C2	0.05	1.76	2.08	-2.24	-1.63	-0.90
O3	-0.45	3.06	1.95	0.74	0.57	0.44
C4	-0.15	1.02	0.73	0.13	1.38	0.73
O5	-1.51	1.19	0.41	-0.73	0.14	0.14
C6	0.21	-0.41	0.73	3.24	-1.30	0.68
C7	0.01	-1.07	-0.59	-0.04	-0.24	-0.65
C8	0.94	-0.95	-1.62	-0.45	0.75	0.92
C9	0.66	-1.43	-2.87	0.35	-0.93	-1.55
C10	-0.50	-2.15	-3.09	-0.74	-1.09	-1.77
C11	-1.42	-2.35	-2.06	1.25	0.09	-2.63
C12	-1.16	-1.78	-0.88	-0.16	0.73	3.34
H13	2.13	2.26	1.75	-1.04	-0.70	1.10
H14	1.51	2.45	3.41	0.04	-0.34	-0.09
H15	1.84	0.83	2.77	0.23	-1.04	0.38
H16	-0.56	1.18	2.80	0.06	0.32	-0.03
H17	-1.29	3.04	1.50	-0.33	-0.30	-0.22
H18	0.44	1.56	0.01	0.51	0.26	-0.57
H19	-1.69	0.77	-0.44	0.03	-0.03	-0.07
H20	1.36	-0.52	0.99	-2.16	0.34	-0.49
H21	-0.30	-0.95	1.51	-0.42	-0.15	0.30
H22	1.83	-0.40	-1.48	0.78	0.37	0.29
H23	1.40	-1.32	-3.67	-0.45	0.02	0.35
H24	-0.69	-2.62	-4.12	0.32	0.82	1.61
H25	-2.30	-2.90	-2.24	-1.07	-0.68	-0.11
H26	-1.86	-1.91	-0.05	-0.01	0.06	-0.16

Bond to hydrogen, length, relaxed length, force on H away from its neighbour:
C1–H13 1.15 1.09 -1.67
C1–H14 1.10 1.09 -0.28
C1–H15 1.06 1.08 1.11
C2–H16 1.11 1.11 -0.22
O3–H17 0.95 0.96 0.40
C4–H18 1.08 1.10 0.79
O5–H19 0.97 0.96 0.07
C6–H20 1.18 1.09 -2.24
C6–H21 1.08 1.09 0.49
C8–H22 1.06 1.08 0.89
C9–H23 1.10 1.08 -0.56
C10–H24 1.15 1.09 -1.83
C11–H25 1.05 1.09 1.27
C12–H26 1.09 1.08 -0.12

## CS/C=C/C=C\C=C\O

Energy above the relaxed shape: 7.69 eV

atom	x (Å)	y (Å)	z (Å)	Fx (eV/Å)	Fy (eV/Å)	Fz (eV/Å)
C1	3.61	-1.20	-2.20	1.57	-0.39	4.66
S2	1.86	-0.86	-2.37	1.44	0.82	3.14
C3	1.74	-0.35	-0.49	-5.97	-1.11	-5.81
C4	0.36	-0.19	-0.21	5.86	0.89	3.43
C5	0.15	0.23	1.11	-3.30	0.23	1.20
C6	-1.21	0.71	1.51	18.09	-2.46	5.75
C7	-2.20	0.57	0.83	-13.87	0.56	-10.44
C8	-3.29	0.93	1.49	-7.32	2.83	2.25
O9	-4.89	1.49	0.87	5.87	-4.08	-3.24
H10	4.02	-1.47	-3.06	1.44	-0.88	-4.08
H11	4.37	-0.46	-1.74	-1.84	-0.07	-0.77
H12	3.91	-2.10	-1.54	-1.30	0.95	-0.73
H13	2.53	-0.58	0.12	1.63	-0.06	1.44
H14	-0.48	-0.21	-0.78	-1.56	-0.12	-2.57
H15	0.95	-0.06	1.83	-0.80	1.05	-0.22
H16	-1.25	0.68	2.53	-0.56	0.83	2.38
H17	-2.46	0.55	-0.32	1.54	-0.35	2.09
H18	-3.72	1.27	2.49	2.07	-0.93	-0.94
H19	-4.42	0.98	0.00	-2.98	2.26	2.46

Bond to hydrogen, length, relaxed length, force on H away from its neighbour:
C1–H10 0.99 1.09 4.38
C1–H11 1.16 1.09 -1.56
C1–H12 1.16 1.09 -1.49
C3–H13 1.02 1.09 2.13
C4–H14 1.02 1.08 2.74
C5–H15 1.11 1.08 -0.99
C6–H16 1.02 1.08 2.37
C7–H17 1.18 1.08 -2.37
C8–H18 1.14 1.08 -1.88
O9–H19 1.11 0.95 -4.22

## C[S@@](=O)[C@@H](CN)C[SiH3]

Energy above the relaxed shape: 0.26 eV

atom	x (Å)	y (Å)	z (Å)	Fx (eV/Å)	Fy (eV/Å)	Fz (eV/Å)
C1	-1.34	-2.19	1.27	0.48	0.68	1.26
S2	0.42	-1.63	1.13	-1.03	-0.78	-0.97
O3	0.94	-2.36	-0.08	0.07	0.28	0.53
C4	0.12	0.10	0.60	-1.14	-0.39	-0.88
C5	1.47	0.70	0.46	1.24	1.78	-0.06
N6	2.10	0.32	-0.80	-0.73	-1.11	-0.31
C7	-0.78	0.26	-0.67	0.50	-0.38	1.84
Si8	-1.00	1.99	-1.28	1.45	0.24	0.06
H9	-1.80	-2.11	0.29	0.07	-0.20	0.20
H10	-1.30	-3.23	1.66	-0.05	0.60	-0.46
H11	-1.82	-1.53	2.04	0.28	-0.65	-0.80
H12	-0.38	0.53	1.46	-0.16	0.26	0.43
H13	2.08	0.46	1.34	0.03	-0.03	0.14
H14	1.38	1.82	0.45	-0.01	-0.79	0.07
H15	2.15	-0.70	-0.85	0.07	0.49	-0.08
H16	3.01	0.70	-0.93	0.50	0.30	0.17
H17	-0.36	-0.37	-1.43	0.23	-0.47	-0.74
H18	-1.75	-0.14	-0.39	-0.36	-0.02	-0.23
H19	-1.88	1.96	-2.42	-0.49	0.08	-0.58
H20	-1.56	2.79	-0.21	-0.30	0.32	0.33
H21	0.33	2.60	-1.65	-0.64	-0.20	0.07

Bond to hydrogen, length, relaxed length, force on H away from its neighbour:
C1–H9 1.09 1.09 -0.22
C1–H10 1.11 1.09 -0.72
C1–H11 1.12 1.08 -1.05
C4–H12 1.08 1.09 0.52
C5–H13 1.10 1.09 0.14
C5–H14 1.12 1.09 -0.79
N6–H15 1.02 1.02 -0.48
N6–H16 0.99 1.01 0.55
C7–H17 1.07 1.09 0.89
C7–H18 1.09 1.09 0.27
Si8–H19 1.44 1.47 0.76
Si8–H20 1.45 1.49 0.54
Si8–H21 1.51 1.48 -0.66

## CS(=O)(=O)C/C=C\C(N)=O

Energy above the relaxed shape: 0.57 eV

atom	x (Å)	y (Å)	z (Å)	Fx (eV/Å)	Fy (eV/Å)	Fz (eV/Å)
C1	-1.05	0.40	1.88	-3.40	-0.31	-0.11
S2	-0.45	1.90	1.21	3.48	-1.80	1.87
O3	-1.49	2.58	0.57	-2.01	1.49	-1.14
O4	0.36	2.50	2.25	-0.69	0.12	-0.67
C5	0.75	1.32	-0.03	-2.74	1.76	-0.94
C6	0.02	0.75	-1.21	1.85	-2.97	1.72
C7	0.01	-0.57	-1.53	-0.20	1.65	0.18
C8	0.65	-1.65	-0.75	0.27	-1.03	0.69
N9	0.70	-2.85	-1.45	0.64	1.39	4.08
O10	1.05	-1.54	0.42	-0.52	-0.20	-1.79
H11	-0.30	-0.25	2.25	0.78	-0.20	0.31
H12	-1.65	-0.15	1.09	0.81	0.70	0.80
H13	-1.81	0.69	2.69	1.32	-0.31	-1.09
H14	1.37	0.69	0.48	1.55	-1.53	0.92
H15	1.19	2.26	-0.28	0.51	0.35	-0.19
H16	-0.47	1.41	-1.82	-1.21	1.65	-1.44
H17	-0.54	-0.81	-2.43	0.03	-0.38	-0.07
H18	1.21	-3.58	-0.97	0.03	-0.22	-0.16
H19	0.53	-2.90	-2.38	-0.49	-0.18	-2.97

Bond to hydrogen, length, relaxed length, force on H away from its neighbour:
C1–H11 1.06 1.09 0.78
C1–H12 1.13 1.08 -1.33
C1–H13 1.15 1.09 -1.72
C5–H14 1.02 1.09 2.35
C5–H15 1.07 1.08 0.56
C6–H16 1.02 1.09 2.50
C7–H17 1.08 1.08 0.13
N9–H18 1.01 1.00 0.10
N9–H19 0.95 1.00 3.02